Computed bonds broken and formed (isolated molecules, 298.15 K, bond dissociation enthalpies in kcal/mol, ±0.5 kcal/mol):

COC(=O)CSCN + O -> COC(=O)O + CSCN
Broken: C-C in COC(=O)CSCN 85.7, O-H in O 118.6
Formed: C-O in COC(=O)O 111.9, C-H in CSCN 93.4
ΔH = 204.3 - 205.3 = -1.0 kcal/mol